Calculated proton affinities (isolated molecules, 298.15 K, ±0.02 eV)

**CC(C)(C)CC(=O)C(=O)CS(C)(=O)=O**

ion formed: atom; proton affinity (eV)
CC(C)(C)CC(=[OH+])C(=O)CS(C)(=O)=O: O; 8.634
CC(C)(C)CC(=O)C(=O)CS(C)(=O)=[OH+]: O; 8.590

**COC1CN(C)CCO1**

COC1C[NH+](C)CCO1: N; 9.758
COC1CN(C)CC[OH+]1: O; 8.627
C[OH+]C1CN(C)CCO1: O; 8.390

**O=CCNc1cccc(C=O)c1**

O=CC[NH2+]c1cccc(C=O)c1: N; 9.175
O=CCNc1cccc(C=[OH+])c1: O; 8.914

**N#CCc1nccc(-c2ccncc2)n1**

N#CCc1nccc(-c2cc[nH+]cc2)n1: N; 9.701
N#CCc1nc(-c2ccncc2)cc[nH+]1: N; 9.262
N#CCc1nccc(-c2ccncc2)[nH+]1: N; 9.235
[NH+]#CCc1nccc(-c2ccncc2)n1: N; 8.414

**CNS(=O)(=O)CC(=O)OC**

CNS(=O)(=O)CC(=[OH+])OC: O; 8.711
CNS(=O)(=[OH+])CC(=O)OC: O; 8.650

**C1CC2CC(COC3CCSCOC3)CC2CCN1**

C1CC2CC(COC3CCSCOC3)CC2CC[NH2+]1: N; 10.462
C1CC2CC(C[OH+]C3CCSCOC3)CC2CCN1: O; 9.281
C1CC2CC(COC3CCSC[OH+]C3)CC2CCN1: O; 8.969
C1CC2CC(COC3CC[SH+]COC3)CC2CCN1: S; 8.860

**CNC(=O)Nc1ccc(C)cc1**

CNC(=[OH+])Nc1ccc(C)cc1: O; 9.672

**CP(C)C(O)=CC(=O)Cc1ccccc1**

C[PH+](C)C(O)=CC(=O)Cc1ccccc1: P; 9.668
CP(C)C(O)=CC(=[OH+])Cc1ccccc1: O; 9.243

**CC(=O)C(=O)CCC#N**

CC(=O)C(=O)CCC#[NH+]: N; 8.324
CC(=[OH+])C(=O)CCC#N: O; 8.160
CC(=O)C(=[OH+])CCC#N: O; 7.926

**CCCC(=O)CC(F)(F)F**

CCCC(=[OH+])CC(F)(F)F: O; 8.245

**O=C(O)NC(=S)Nc1ccccc1**

O=C(O)NC(=[SH+])Nc1ccccc1: S; 9.351
OC(=[OH+])NC(=S)Nc1ccccc1: O; 9.046

**CP(C)CC(C)(C)c1ccnnn1**

C[PH+](C)CC(C)(C)c1ccnnn1: P; 9.992
CP(C)CC(C)(C)c1ccnn[nH+]1: N; 9.666
CP(C)CC(C)(C)c1ccn[nH+]n1: N; 9.537
CP(C)CC(C)(C)c1cc[nH+]nn1: N; 9.431